# Calculated conformers (gas phase, atoms numbered as in the SMILES, hydrogens last, from a machine-learned potential, ±0.004 eV)

## CS[C@@H](Br)CC[C@H]1CO1

{"conformer": "1", "shape": "C1-S2-C3-Br4 72°; S2-C3-C5-C6 70°; C3-C5-C6-C7 66°; C5-C6-C7-C8 -147°", "delta_e_ev": 0.000}
{"conformer": "2", "shape": "C1-S2-C3-Br4 73°; S2-C3-C5-C6 72°; C3-C5-C6-C7 65°; C5-C6-C7-C8 -149°", "delta_e_ev": 0.002}
{"conformer": "3", "shape": "C1-S2-C3-Br4 66°; S2-C3-C5-C6 179°; C3-C5-C6-C7 -51°; C5-C6-C7-C8 -130°", "delta_e_ev": 0.010}
{"conformer": "4", "shape": "C1-S2-C3-Br4 68°; S2-C3-C5-C6 -57°; C3-C5-C6-C7 -176°; C5-C6-C7-C8 -140°", "delta_e_ev": 0.015}
{"conformer": "5", "shape": "C1-S2-C3-Br4 66°; S2-C3-C5-C6 63°; C3-C5-C6-C7 172°; C5-C6-C7-C8 -143°", "delta_e_ev": 0.030}

## Nc1ccc(CN(C=O)CCl)cc1

{"conformer": "1", "shape": "H14-N1-C2-C3 27°; C4-C5-C6-N7 105°; C5-C6-N7-C8 128°; C6-N7-C8-O9 -6°; C6-N7-C10-Cl11 -72°", "delta_e_ev": 0.000}
{"conformer": "2", "shape": "H14-N1-C2-C3 -26°; C4-C5-C6-N7 68°; C5-C6-N7-C8 -131°; C6-N7-C8-O9 -173°; C6-N7-C10-Cl11 70°", "delta_e_ev": 0.021}
{"conformer": "3", "shape": "H14-N1-C2-C3 -156°; C4-C5-C6-N7 106°; C5-C6-N7-C8 94°; C6-N7-C8-O9 3°; C6-N7-C10-Cl11 83°", "delta_e_ev": 0.082}
{"conformer": "4", "shape": "H14-N1-C2-C3 -25°; C4-C5-C6-N7 -115°; C5-C6-N7-C8 -107°; C6-N7-C8-O9 176°; C6-N7-C10-Cl11 -85°", "delta_e_ev": 0.130}

## C=CC/C=C\CC(=O)OC

{"conformer": "1", "shape": "C1-C2-C3-C4 -8°; C2-C3-C4-C5 82°; C4-C5-C6-C7 -117°; C5-C6-C7-O8 -3°; C6-C7-O9-C10 -180°", "delta_e_ev": 0.000}
{"conformer": "2", "shape": "C1-C2-C3-C4 -10°; C2-C3-C4-C5 97°; C4-C5-C6-C7 93°; C5-C6-C7-O8 -102°; C6-C7-O9-C10 -177°", "delta_e_ev": 0.012}
{"conformer": "3", "shape": "C1-C2-C3-C4 -10°; C2-C3-C4-C5 96°; C4-C5-C6-C7 103°; C5-C6-C7-O8 87°; C6-C7-O9-C10 176°", "delta_e_ev": 0.018}
{"conformer": "4", "shape": "C1-C2-C3-C4 117°; C2-C3-C4-C5 112°; C4-C5-C6-C7 -130°; C5-C6-C7-O8 -9°; C6-C7-O9-C10 179°", "delta_e_ev": 0.027}

## COC(=O)CCCCCSC

{"conformer": "1", "shape": "C1-O2-C3-O4 1°; O2-C3-C5-C6 -169°; C3-C5-C6-C7 70°; C5-C6-C7-C8 -180°; C6-C7-C8-C9 -180°", "delta_e_ev": 0.000}
{"conformer": "2", "shape": "C1-O2-C3-O4 1°; O2-C3-C5-C6 -165°; C3-C5-C6-C7 70°; C5-C6-C7-C8 -180°; C6-C7-C8-C9 179°", "delta_e_ev": 0.002}
{"conformer": "3", "shape": "C1-O2-C3-O4 0°; O2-C3-C5-C6 177°; C3-C5-C6-C7 180°; C5-C6-C7-C8 -175°; C6-C7-C8-C9 -58°", "delta_e_ev": 0.024}
{"conformer": "4", "shape": "C1-O2-C3-O4 -1°; O2-C3-C5-C6 167°; C3-C5-C6-C7 -71°; C5-C6-C7-C8 -179°; C6-C7-C8-C9 -68°", "delta_e_ev": 0.026}
{"conformer": "5", "shape": "C1-O2-C3-O4 1°; O2-C3-C5-C6 -165°; C3-C5-C6-C7 70°; C5-C6-C7-C8 178°; C6-C7-C8-C9 68°", "delta_e_ev": 0.028}

## N#Cc1ncccc1CO

{"conformer": "1", "shape": "C7-C8-C9-O10 1°; C8-C9-O10-H16 -179°", "delta_e_ev": 0.000}
{"conformer": "2", "shape": "C7-C8-C9-O10 25°; C8-C9-O10-H16 76°", "delta_e_ev": 0.022}
{"conformer": "3", "shape": "C7-C8-C9-O10 98°; C8-C9-O10-H16 153°", "delta_e_ev": 0.071}
{"conformer": "4", "shape": "C7-C8-C9-O10 99°; C8-C9-O10-H16 -59°", "delta_e_ev": 0.093}

## C=Cc1ccc(N)cn1

{"conformer": "1", "shape": "C1-C2-C3-C4 180°; C5-C6-N7-H15 158°", "delta_e_ev": 0.000}
{"conformer": "2", "shape": "C1-C2-C3-C4 1°; C5-C6-N7-H15 -160°", "delta_e_ev": 0.022}